Electron affinities of radicals, calculated (gas phase, 298.15 K, from a machine-learned potential, ±1.9 kJ/mol)

| radical | anion | electron affinity (kJ/mol) |
| --- | --- | --- |
| N#C[CH]N=CCF | N#C[CH-]N=CCF | 217 |
| N#C[CH]CN=C[N+](=O)[O-] | N#C[CH-]CN=C[N+](=O)[O-] | 229 |
| N#C[CH]N=CC(=O)O | N#C[CH-]N=CC(=O)O | 295 |